Calculated conformers (gas phase, atoms numbered as in the SMILES, hydrogens last, from a machine-learned potential, ±0.1 kcal/mol)

O[C@H]1CC[C@H](c2ccncc2)CC1

conformer: shape, relative energy (kcal/mol)
1: H14-O1-C2-C3 58°; C4-C5-C6-C7 -62°; O1 on C2 equatorial; C6 on C5 equatorial, 0.00
2: H14-O1-C2-C3 -62°; C4-C5-C6-C7 -62°; O1 on C2 equatorial; C6 on C5 equatorial, 0.29
3: H14-O1-C2-C3 -180°; C4-C5-C6-C7 127°, 5.85
4: H14-O1-C2-C3 173°; C4-C5-C6-C7 118°, 6.45
5: H14-O1-C2-C3 -68°; C4-C5-C6-C7 126°, 7.40

NS(=O)(=O)c1cccc(C(F)(F)F)n1

1: H15-N1-S2-O3 177°; N1-S2-C5-C6 142°; C8-C9-C10-F11 -119°, 0.00
2: H15-N1-S2-O3 -11°; N1-S2-C5-C6 128°; C8-C9-C10-F11 1°, 1.27
3: H15-N1-S2-O3 -133°; N1-S2-C5-C6 6°; C8-C9-C10-F11 119°, 4.13

C[P@@](COC(F)F)c1nnc(F)[nH]1

1: C1-P2-C3-O4 51°; P2-C3-O4-C5 -176°; C3-O4-C5-F6 -171°; C1-P2-C8-N9 118°; hydrogen bond N13-H···O4 2.19 Å, 0.00
2: C1-P2-C3-O4 170°; P2-C3-O4-C5 176°; C3-O4-C5-F6 -58°; C1-P2-C8-N9 18°, 0.17
3: C1-P2-C3-O4 51°; P2-C3-O4-C5 146°; C3-O4-C5-F6 56°; C1-P2-C8-N9 25°, 0.48
4: C1-P2-C3-O4 -76°; P2-C3-O4-C5 169°; C3-O4-C5-F6 56°; C1-P2-C8-N9 -43°, 0.75
5: C1-P2-C3-O4 169°; P2-C3-O4-C5 172°; C3-O4-C5-F6 -175°; C1-P2-C8-N9 27°, 1.03

CC(=O)O[C@@H](CC(C)(C)C)c1ccc(F)cc1

1: C1-C2-O4-C5 178°; C2-O4-C5-C6 156°; O4-C5-C6-C7 -77°; C5-C6-C7-C8 179°; O4-C5-C11-C12 -55°, 0.00
2: C1-C2-O4-C5 177°; C2-O4-C5-C6 157°; O4-C5-C6-C7 -171°; C5-C6-C7-C8 51°; O4-C5-C11-C12 116°, 0.12
3: C1-C2-O4-C5 -178°; C2-O4-C5-C6 81°; O4-C5-C6-C7 66°; C5-C6-C7-C8 -171°; O4-C5-C11-C12 -14°, 2.18
4: C1-C2-O4-C5 177°; C2-O4-C5-C6 148°; O4-C5-C6-C7 70°; C5-C6-C7-C8 73°; O4-C5-C11-C12 -15°, 2.64

O=S(=O)(C[C@@H](O)c1ccnnc1)c1nncs1

1: O1-S2-C4-C5 -171°; S2-C4-C5-O6 72°; C4-C5-O6-H21 -60°; C4-C5-C7-C8 -108°; O1-S2-C13-N14 -100°; hydrogen bond O6-H···O3 2.05 Å, 0.00
2: O1-S2-C4-C5 -173°; S2-C4-C5-O6 74°; C4-C5-O6-H21 -61°; C4-C5-C7-C8 71°; O1-S2-C13-N14 -97°; hydrogen bond O6-H···O3 2.10 Å, 0.46
3: O1-S2-C4-C5 175°; S2-C4-C5-O6 87°; C4-C5-O6-H21 -66°; C4-C5-C7-C8 79°; O1-S2-C13-N14 166°; hydrogen bond O6-H···N14 1.93 Å, 1.23
4: O1-S2-C4-C5 -53°; S2-C4-C5-O6 75°; C4-C5-O6-H21 -58°; C4-C5-C7-C8 -106°; O1-S2-C13-N14 -117°; hydrogen bond O6-H···O1 2.05 Å, 1.86

COC(=O)[C@@H]1[C@H](NC(C)=O)CCCN1C(F)(F)F

1: C1-O2-C3-O4 3°; O2-C3-C5-C6 -130°; C5-C6-N7-C8 76°; C6-N7-C8-C9 -178°; C13-N14-C15-F16 -63°; C3 on C5 axial; N7 on C6 equatorial; C15 on N14 equatorial, 0.00
2: C1-O2-C3-O4 3°; O2-C3-C5-C6 -128°; C5-C6-N7-C8 80°; C6-N7-C8-C9 178°; C13-N14-C15-F16 -63°; C3 on C5 axial; N7 on C6 equatorial; C15 on N14 equatorial, 0.09
3: C1-O2-C3-O4 -1°; O2-C3-C5-C6 133°; C5-C6-N7-C8 152°; C6-N7-C8-C9 178°; C13-N14-C15-F16 -49°; C3 on C5 axial; N7 on C6 equatorial; C15 on N14 equatorial; hydrogen bond N7-H···O4 2.03 Å, 1.10
4: C1-O2-C3-O4 -5°; O2-C3-C5-C6 80°; C5-C6-N7-C8 71°; C6-N7-C8-C9 -169°; C13-N14-C15-F16 52°; C3 on C5 axial; N7 on C6 equatorial; C15 on N14 equatorial, 2.18
5: C1-O2-C3-O4 -1°; O2-C3-C5-C6 -114°; C5-C6-N7-C8 71°; C6-N7-C8-C9 6°; C13-N14-C15-F16 53°; C3 on C5 axial; N7 on C6 equatorial; C15 on N14 equatorial, 3.15